Computed proton affinities (isolated molecules, 298.15 K, from a machine-learned potential, ±0.4 kcal/mol)

CPN(C)C:

| ion formed | atom | proton affinity (kcal/mol) |
| --- | --- | --- |
| CP[NH+](C)C | N | 223.2 |
| C[PH2+]N(C)C | P | 222.5 |

O=C(O)C1CC1C(F)F:

| ion formed | atom | proton affinity (kcal/mol) |
| --- | --- | --- |
| OC(=[OH+])C1CC1C(F)F | O | 194.2 |

COCCCC#N:

| ion formed | atom | proton affinity (kcal/mol) |
| --- | --- | --- |
| C[OH+]CCCC#N | O | 196.6 |
| COCCCC#[NH+] | N | 196.5 |

COC(C)C:

| ion formed | atom | proton affinity (kcal/mol) |
| --- | --- | --- |
| C[OH+]C(C)C | O | 197.2 |

COC=CC1CO1:

| ion formed | atom | proton affinity (kcal/mol) |
| --- | --- | --- |
| COC=CC1C[OH+]1 | O | 203.6 |
| C[OH+]C=CC1CO1 | O | 183.7 |

CN(C)C=CCC1CC1:

| ion formed | atom | proton affinity (kcal/mol) |
| --- | --- | --- |
| C[NH+](C)C=CCC1CC1 | N | 225.3 |

CCc1ccc(N)nc1:

| ion formed | atom | proton affinity (kcal/mol) |
| --- | --- | --- |
| CCc1ccc(N)[nH+]c1 | N | 230.0 |
| CCc1ccc([NH3+])nc1 | N | 211.5 |